Calculated positions (Å), a relaxed molecule. Atoms in no particular order

atom	x (Å)	y (Å)	z (Å)
H1	-0.228	0.355	3.602
C2	0.325	0.116	-0.628
H3	0.605	2.871	-0.912
H4	1.926	2.305	0.111
H5	-0.608	0.683	-0.553
H6	0.759	0.015	-3.367
C7	0.055	-1.240	-1.190
H8	-2.270	-1.956	3.279
H9	-0.106	1.497	-2.969
H10	-0.849	-1.630	1.352
H11	-1.308	-2.715	-1.831
H12	-2.579	-0.479	4.201
C13	-0.361	-0.816	1.878
C14	-1.164	-1.721	-1.435
C15	-0.734	-0.471	3.114
H16	1.572	1.577	-3.507
H17	-1.398	-1.639	4.782
C18	1.547	2.319	-0.909
H19	-2.047	-1.123	-1.248
H20	0.931	-1.854	-1.373
H21	2.286	0.374	-1.436
S22	1.000	-0.070	1.067
H23	2.256	2.865	-1.531
C24	1.334	0.915	-1.465
C25	0.864	0.998	-2.914
C26	-1.806	-1.177	3.881

SMILES: C=C[C@@H](S/C=C/C)C(C)C